**Calculated proton affinities (isolated molecules, 298.15 K, ±0.02 eV)**

NC(=O)c1ccc(F)cc1CCO:

ion formed: atom; proton affinity (eV)
NC(=[OH+])c1ccc(F)cc1CCO: O; 9.742

NC(C(=O)OCS)C(F)(F)F:

[NH3+]C(C(=O)OCS)C(F)(F)F: N; 8.901
NC(C(=[OH+])OCS)C(F)(F)F: O; 8.593
NC(C(=O)OC[SH2+])C(F)(F)F: S; 7.885

COC1C(=O)NC(=O)C1[N+](=O)[O-]:

COC1C(=O)NC(=[OH+])C1[N+](=O)[O-]: O; 8.260
COC1C(=[OH+])NC(=O)C1[N+](=O)[O-]: O; 8.213
C[OH+]C1C(=O)NC(=O)C1[N+](=O)[O-]: O; 7.896

CCc1cc(C(=O)OC)c(C(F)(F)F)o1:

CCc1cc(C(=[OH+])OC)c(C(F)(F)F)o1: O; 8.759
CCc1cc(C(=O)[OH+]C)c(C(F)(F)F)o1: O; 7.858

COCC(C)(C)C(C)C:

C[OH+]CC(C)(C)C(C)C: O; 8.606

CN(C)CC(=O)OCP(C)C:

C[NH+](C)CC(=O)OCP(C)C: N; 9.992
CN(C)CC(=O)OC[PH+](C)C: P; 9.863

OCC[SiH2]C[SiH3]:

[OH2+]CC[SiH2]C[SiH3]: O; 8.241

CC(=O)Nc1cccc2cc(C(N)=O)[nH]c12:

CC(=O)Nc1cccc2cc(C(N)=[OH+])[nH]c12: O; 9.550
CC(=[OH+])Nc1cccc2cc(C(N)=O)[nH]c12: O; 9.236